# Calculated effects of one substituent (gas phase, 298.15 K, from a machine-learned potential, ±2 kJ/mol)

## Bond dissociation enthalpy

substituent,molecule,product,bond dissociation enthalpy (kJ/mol)
cyano,Cc1ccc(CC(O)C#N)cc1,Cc1ccc(C[C](O)C#N)cc1 + [H],365
trimethylsilyl,Cc1ccc(CC(O)[Si](C)(C)C)cc1,Cc1ccc(C[C](O)[Si](C)(C)C)cc1 + [H],373
amino,Cc1ccc(CC(N)O)cc1,Cc1ccc(C[C](N)O)cc1 + [H],396
ethyl,CCC(O)Cc1ccc(C)cc1,CC[C](O)Cc1ccc(C)cc1 + [H],396
H,Cc1ccc(CCO)cc1,Cc1ccc(C[CH]O)cc1 + [H],399
methoxy,COC(O)Cc1ccc(C)cc1,CO[C](O)Cc1ccc(C)cc1 + [H],409
acetoxy,CC(=O)OC(O)Cc1ccc(C)cc1,CC(=O)O[C](O)Cc1ccc(C)cc1 + [H],409

substituent,molecule,product,bond dissociation enthalpy (kJ/mol)
carbamoyl,NC(=O)c1cnccc1S,NC(=O)c1[c]nccc1S + [H],433
acetyl,CC(=O)c1cnccc1S,CC(=O)c1[c]nccc1S + [H],438
tert-butyl,CC(C)(C)c1cnccc1S,CC(C)(C)c1[c]nccc1S + [H],439
methoxy,COc1cnccc1S,COc1[c]nccc1S + [H],440
dimethylamino,CN(C)c1cnccc1S,CN(C)c1[c]nccc1S + [H],441
isopropyl,CC(C)c1cnccc1S,CC(C)c1[c]nccc1S + [H],441
hydroxy,Oc1cnccc1S,Oc1[c]nccc1S + [H],444
amino,Nc1cnccc1S,Nc1[c]nccc1S + [H],445
vinyl,C=Cc1cnccc1S,C=Cc1[c]nccc1S + [H],445
acetamido,CC(=O)Nc1cnccc1S,CC(=O)Nc1[c]nccc1S + [H],446
methylthio,CSc1cnccc1S,CSc1[c]nccc1S + [H],446
cyclopropyl,Sc1ccncc1C1CC1,Sc1ccn[c]c1C1CC1 + [H],446
aminomethyl,NCc1cnccc1S,NCc1[c]nccc1S + [H],447
formyl,O=Cc1cnccc1S,O=Cc1[c]nccc1S + [H],447
methyl,Cc1cnccc1S,Cc1[c]nccc1S + [H],447
hydroxymethyl,OCc1cnccc1S,OCc1[c]nccc1S + [H],447
benzyl,Sc1ccncc1Cc1ccccc1,Sc1ccn[c]c1Cc1ccccc1 + [H],448
ethyl,CCc1cnccc1S,CCc1[c]nccc1S + [H],448
methoxycarbonyl,COC(=O)c1cnccc1S,COC(=O)c1[c]nccc1S + [H],448
mercapto,Sc1ccncc1S,Sc1[c]nccc1S + [H],448
H,Sc1ccncc1,Sc1c[c]ncc1 + [H],449
phenyl,Sc1ccncc1-c1ccccc1,Sc1ccn[c]c1-c1ccccc1 + [H],449
carboxy,O=C(O)c1cnccc1S,O=C(O)c1[c]nccc1S + [H],449
acetoxy,CC(=O)Oc1cnccc1S,CC(=O)Oc1[c]nccc1S + [H],450
trifluoromethyl,FC(F)(F)c1cnccc1S,FC(F)(F)c1[c]nccc1S + [H],451
ethynyl,C#Cc1cnccc1S,C#Cc1[c]nccc1S + [H],452
fluoro,Fc1cnccc1S,Fc1[c]nccc1S + [H],452
bromo,Sc1ccncc1Br,Sc1ccn[c]c1Br + [H],452
chloro,Sc1ccncc1Cl,Sc1ccn[c]c1Cl + [H],453
cyano,N#Cc1cnccc1S,N#Cc1[c]nccc1S + [H],453
nitro,O=[N+]([O-])c1cnccc1S,O=[N+]([O-])c1[c]nccc1S + [H],453
methylsulfonyl,CS(=O)(=O)c1cnccc1S,CS(=O)(=O)c1[c]nccc1S + [H],456

## Proton affinity

substituent,molecule,product,proton affinity (kJ/mol)
trifluoromethyl,CN(C)CC(=O)NCC(F)(F)F,CN(C)CC(=[OH+])NCC(F)(F)F,876
H,CNC(=O)CN(C)C,CNC(=[OH+])CN(C)C,913
carboxy,CN(C)CC(=O)NCC(=O)O,CN(C)CC(=[OH+])NCC(=O)O,914
methylthio,CSCNC(=O)CN(C)C,CSCNC(=[OH+])CN(C)C,918
acetoxy,CC(=O)OCNC(=O)CN(C)C,CC(=O)OCNC(=[OH+])CN(C)C,927
vinyl,C=CCNC(=O)CN(C)C,C=CCNC(=[OH+])CN(C)C,934
methyl,CCNC(=O)CN(C)C,CCNC(=[OH+])CN(C)C,936
carbamoyl,CN(C)CC(=O)NCC(N)=O,CN(C)CC(=[OH+])NCC(N)=O,936
phenyl,CN(C)CC(=O)NCc1ccccc1,CN(C)CC(=[OH+])NCc1ccccc1,937
ethyl,CCCNC(=O)CN(C)C,CCCNC(=[OH+])CN(C)C,938
acetyl,CC(=O)CNC(=O)CN(C)C,CC(=O)CNC(=[OH+])CN(C)C,938
isopropyl,CC(C)CNC(=O)CN(C)C,CC(C)CNC(=[OH+])CN(C)C,939
tert-butyl,CN(C)CC(=O)NCC(C)(C)C,CN(C)CC(=[OH+])NCC(C)(C)C,940
amino,CN(C)CC(=O)NCN,CN(C)CC(=[OH+])NCN,941
cyclopropyl,CN(C)CC(=O)NCC1CC1,CN(C)CC(=[OH+])NCC1CC1,942
hydroxymethyl,CN(C)CC(=O)NCCO,CN(C)CC(=[OH+])NCCO,943
benzyl,CN(C)CC(=O)NCCc1ccccc1,CN(C)CC(=[OH+])NCCc1ccccc1,945
4-aminophenyl,CN(C)CC(=O)NCc1ccc(N)cc1,CN(C)CC(=[OH+])NCc1ccc(N)cc1,949
acetamido,CC(=O)NCNC(=O)CN(C)C,CC(=O)NCNC(=[OH+])CN(C)C,954
aminomethyl,CN(C)CC(=O)NCCN,CN(C)CC(=[OH+])NCCN,959